Computed isomers (gas phase, 298.15 K):

C15H26BrN3 (±0.8 kcal/mol):

isomer	ΔH relative to the lowest isomer listed (kcal/mol)
CC(C)n1ncc(C[C@H]2CC[C@@H](Br)[C@@H]2C(C)(C)C)n1	0.0
Br[C@H]1CNCC[C@H]1/C=C/[C@@H]1NCC[C@H]2CCNC[C@H]21	19.1

C6H12N2O2 (±0.5 kcal/mol):

isomer	ΔH relative to the lowest isomer listed (kcal/mol)
NC(N)C(=O)OCC1CC1	0.0
CC(=O)O[C@H]1CCN(N)C1	1.8
C[C@H]1CNCC[C@H]1[N+](=O)[O-]	42.2
O=[N+]([O-])NC1CCCCC1	47.7

C7H13N5O (±0.6 kcal/mol):

isomer	ΔH relative to the lowest isomer listed (kcal/mol)
N[C@H](c1nnon1)[C@H]1CCCNC1	0.0
CO/N=C/c1nnn(C(C)(C)C)n1	6.1

C13H19NO (±0.7 kcal/mol):

isomer	ΔH relative to the lowest isomer listed (kcal/mol)
CCc1cccc(C(=O)NCC(C)C)c1	0.0
CC(C)(C)CC(=O)NCc1ccccc1	0.6
CCCNC(=O)c1cccc(C(C)C)c1	0.9
CC(=O)NCC[C@H](C)Cc1ccccc1	0.9
OC[C@H]1CCC[C@@H](Cc2ccccc2)N1	15.3
CC(C)N1CCO[C@H](c2ccccc2)C1	30.5
CN(C)[C@H]1C[C@H](Cc2ccccc2)CO1	31.9
CC(C)(C)[C@H](CCc1ccccc1)N=O	61.8

C9H11BrO (±0.5 kcal/mol):

isomer	ΔH relative to the lowest isomer listed (kcal/mol)
COc1ccc(CCBr)cc1	0.0
BrCOCCc1ccccc1	1.1
CC(=O)C[C@@H]1C=C[C@H](Br)C=C1	8.8
C=CCC[C@H](Br)c1ccco1	19.3

C13H28N2O3Si (±0.3 kcal/mol):

isomer	ΔH relative to the lowest isomer listed (kcal/mol)
CCOC[Si](C)(C)[C@]12C[C@H](CN)[C@@H](O)C[C@H]1NCO2	0.0
CCOC[Si](C)(C)[C@]12C[C@H](CN)[C@H](O)C[C@H]1NCO2	0.6
CCOC[Si](C)(C)[C@]12C[C@@H](CN)[C@H](O)C[C@H]1NCO2	1.9
CCOC[Si](C)(C)[C@]12C[C@H](CN)[C@@H](O)C[C@@H]1NCO2	7.8

C11H10BF3O3 (±0.3 kcal/mol):

isomer	ΔH relative to the lowest isomer listed (kcal/mol)
O=C(/C=C\B(O)O)Cc1ccc(C(F)(F)F)cc1	0.0
O=C(/C=C/B(O)O)Cc1ccc(C(F)(F)F)cc1	2.9

C13H14N4 (±0.3 kcal/mol):

isomer	ΔH relative to the lowest isomer listed (kcal/mol)
CCc1ccccc1/C(C)=N\c1cnnnc1	0.0
CCc1ccccc1/C(C)=N/c1cnnnc1	1.1